Reaction thermochemistry, calculated (isolated molecules, 298.15 K, ±3 kJ/mol)

reaction	ΔH (kJ/mol)	Gibbs energy of reaction (kJ/mol)
CC(=O)Cn1cccc1 + ClCl (chlorine) → CC(=O)Cn1ccc(Cl)c1 + Cl (hydrogen chloride)	-113.1	-111.3
CC(=O)Cn1cccc1 + CO (methanol) → COC(C)(O)Cn1cccc1	-47.7	9.1
CC(=O)Cn1cccc1 + O (water) → CC(O)(O)Cn1cccc1	-33.4	17.4
CC(=O)Cn1cccc1 + ClCl (chlorine) → CC(=O)Cn1cccc1Cl + Cl (hydrogen chloride)	-116.3	-112.9
CC(C)(C)n1cccc1 + ClCl (chlorine) → CC(C)(C)n1cccc1Cl + Cl (hydrogen chloride)	-105.5	-102.1
CC(C)(C)n1cccc1 + C (methane) → CC (ethane) + CC(C)n1cccc1	19.5	12.7
CC(C)(C)n1cccc1 + ClCl (chlorine) → CC(C)(CCl)n1cccc1 + Cl (hydrogen chloride)	-116.4	-114.3
CC(C)(C)n1cccc1 + ClCl (chlorine) → CC(C)(C)n1ccc(Cl)c1 + Cl (hydrogen chloride)	-116.6	-114.9